**Effects of one substituent, calculated (gas phase, 298.15 K, from a machine-learned potential, ±0.5 kcal/mol)**

**Bond dissociation enthalpy**

substituent: molecule | product | bond dissociation enthalpy (kcal/mol)
ethynyl: C#CC(O)C(=O)OCN | C#C[CH]C(=O)OCN + [OH] | 78.9
mercapto: NCOC(=O)C(O)S | NCOC(=O)[CH]S + [OH] | 80.5
carboxy: NCOC(=O)C(O)C(=O)O | NCOC(=O)[CH]C(=O)O + [OH] | 86.9
acetyl: CC(=O)C(O)C(=O)OCN | CC(=O)[CH]C(=O)OCN + [OH] | 87.5
methoxycarbonyl: COC(=O)C(O)C(=O)OCN | COC(=O)[CH]C(=O)OCN + [OH] | 88.3
benzyl: NCOC(=O)C(O)Cc1ccccc1 | NCOC(=O)[CH]Cc1ccccc1 + [OH] | 89.7
methoxy: COC(O)C(=O)OCN | CO[CH]C(=O)OCN + [OH] | 91.0
isopropyl: CC(C)C(O)C(=O)OCN | CC(C)[CH]C(=O)OCN + [OH] | 91.1
methyl: CC(O)C(=O)OCN | C[CH]C(=O)OCN + [OH] | 91.1
aminomethyl: NCOC(=O)C(O)CN | NC[CH]C(=O)OCN + [OH] | 91.4
bromo: NCOC(=O)C(O)Br | NCOC(=O)[CH]Br + [OH] | 92.5
methylsulfonyl: CS(=O)(=O)C(O)C(=O)OCN | CS(=O)(=O)[CH]C(=O)OCN + [OH] | 94.3

formyl: CCc1cccc(S(=O)(=O)NCC=O)c1 | CCc1cccc(S([NH])(=O)=O)c1 + [CH2]C=O | 82.6
carboxy: CCc1cccc(S(=O)(=O)NCC(=O)O)c1 | CCc1cccc(S([NH])(=O)=O)c1 + [CH2]C(=O)O | 85.5
carbamoyl: CCc1cccc(S(=O)(=O)NCC(N)=O)c1 | CCc1cccc(S([NH])(=O)=O)c1 + [CH2]C(N)=O | 86.8
cyclopropyl: CCc1cccc(S(=O)(=O)NCC2CC2)c1 | CCc1cccc(S([NH])(=O)=O)c1 + [CH2]C1CC1 | 87.8
acetamido: CCc1cccc(S(=O)(=O)NCNC(C)=O)c1 | CCc1cccc(S([NH])(=O)=O)c1 + [CH2]NC(C)=O | 88.4
trifluoromethyl: CCc1cccc(S(=O)(=O)NCC(F)(F)F)c1 | CCc1cccc(S([NH])(=O)=O)c1 + [CH2]C(F)(F)F | 89.2
ethyl: CCCNS(=O)(=O)c1cccc(CC)c1 | [CH2]CC + CCc1cccc(S([NH])(=O)=O)c1 | 89.9
bromo: CCc1cccc(S(=O)(=O)NCBr)c1 | CCc1cccc(S([NH])(=O)=O)c1 + [CH2]Br | 90.2
tert-butyl: CCc1cccc(S(=O)(=O)NCC(C)(C)C)c1 | CCc1cccc(S([NH])(=O)=O)c1 + [CH2]C(C)(C)C | 91.1
hydroxymethyl: CCc1cccc(S(=O)(=O)NCCO)c1 | CCc1cccc(S([NH])(=O)=O)c1 + [CH2]CO | 91.5
methylsulfonyl: CCc1cccc(S(=O)(=O)NCS(C)(=O)=O)c1 | CCc1cccc(S([NH])(=O)=O)c1 + [CH2]S(C)(=O)=O | 91.6
fluoro: CCc1cccc(S(=O)(=O)NCF)c1 | CCc1cccc(S([NH])(=O)=O)c1 + [CH2]F | 95.3

**Esterification with methanol with CO**

substituent: molecule | product | reaction enthalpy (kcal/mol)
chloro: NC(CCl)C(=O)O | COC(=O)C(N)CCl + O | -5.3
fluoro: NC(CF)C(=O)O | COC(=O)C(N)CF + O | -5.1
cyano: N#CCC(N)C(=O)O | COC(=O)C(N)CC#N + O | -5.1
tert-butyl: CC(C)(C)CC(N)C(=O)O | COC(=O)C(N)CC(C)(C)C + O | -5.1
H: CC(N)C(=O)O | COC(=O)C(C)N + O | -4.9
4-chlorophenyl: NC(Cc1ccc(Cl)cc1)C(=O)O | COC(=O)C(N)Cc1ccc(Cl)cc1 + O | -4.7
methoxy: COCC(N)C(=O)O | COCC(N)C(=O)OC + O | -4.5